A distorted molecule: computed positions (Å), displacements from the relaxed shape (Å), forces (meV/Å, ±9) and work on the way back, half of force times distance (meV); atoms in the order of the SMILES, hydrogens last

## O=C(O)C=C=Cc1ccc(F)cc1

atom,x (Å),y (Å),z (Å),dx (Å),dy (Å),dz (Å),Fx (meV/Å),Fy (meV/Å),Fz (meV/Å),work (meV)
O1,0.035,-3.811,-3.043,-0.054,-0.045,0.031,418,1915,359,49
C2,-0.108,-2.654,-2.624,0.027,0.015,0.003,-6350,-5561,-1626,130
O3,-1.430,-2.205,-2.433,-0.050,-0.026,0.044,3032,2146,877,84
C4,0.840,-1.815,-2.232,-0.080,-0.081,-0.047,5913,7461,3611,624
C5,0.636,-0.532,-1.625,-0.027,0.015,0.066,963,-8272,-3869,203
C6,0.420,0.597,-1.149,0.021,-0.034,0.035,-458,4771,1574,58
C7,0.279,0.965,0.300,0.104,0.059,0.058,-659,-2882,-1258,156
C8,0.248,-0.141,1.269,0.071,-0.027,0.071,-323,5233,-1030,119
C9,-0.014,0.132,2.547,0.018,-0.038,0.008,-129,1769,1384,29
C10,-0.242,1.510,2.876,0.003,0.023,-0.037,-563,-1887,2679,72
F11,-0.533,1.755,4.216,-0.088,-0.009,0.005,507,-156,-1332,25
C12,-0.274,2.524,2.020,-0.015,0.003,0.022,580,-1318,-3566,46
C13,-0.066,2.233,0.593,-0.019,0.014,-0.064,488,-172,4152,139
H14,-1.988,-2.835,-2.801,-0.012,0.035,-0.011,-1363,-2007,-1025,21
H15,1.941,-2.123,-2.320,0.009,-0.025,-0.025,-1943,350,-11,13
H16,0.330,1.437,-1.881,-0.010,-0.036,-0.016,107,-629,635,-6
H17,0.341,-1.070,0.953,-0.001,0.067,0.066,708,-4066,-1517,187
H18,0.008,-0.614,3.317,0.040,-0.007,0.028,-228,-96,221,1
H19,-0.369,3.494,2.312,0.061,-0.038,-0.019,-533,2391,954,71
H20,0.023,3.036,-0.063,0.077,0.021,0.012,-164,1009,-1209,3

Sum of the work: 2023 meV. Energy above the relaxed shape: 1992 meV